Calculated heats of reaction (gas phase, 298.15 K, ±0.7 kcal/mol)

reaction: ΔH (kcal/mol); ΔG (kcal/mol)
CC#CCC(=O)OC + O=C=O → COC(=O)CC#CCC(=O)O: 8.5; 20.3
CO + O=C(O)CC#CCC(=O)O → COC(=O)CC#CCC(=O)O + O: -5.5; -4.2
COC(=O)CC#CCC(=O)OC + O → COC(=O)CC#CCC(=O)O + CO: 3.4; 2.4
CNC(=O)CC#CCC(=O)OC + O → COC(=O)CC#CCC(=O)O + CN: 11.5; 10.7